# Proton affinities, calculated (gas phase, 298.15 K, ±0.03 eV)

## O=C(Oc1ccc2nnc3n[nH]nc3c2c1)c1ccccn1

ion formed	atom	proton affinity (eV)
O=C(Oc1ccc2n[nH+]c3n[nH]nc3c2c1)c1ccccn1	N	9.764
O=C(Oc1ccc2[nH+]nc3n[nH]nc3c2c1)c1ccccn1	N	9.716
O=C(Oc1ccc2nnc3n[nH]nc3c2c1)c1cccc[nH+]1	N	9.598
[OH+]=C(Oc1ccc2nnc3n[nH]nc3c2c1)c1ccccn1	O	9.009
O=C(Oc1ccc2nnc3[nH+][nH]nc3c2c1)c1ccccn1	N	8.789
O=C(Oc1ccc2nnc3n[nH][nH+]c3c2c1)c1ccccn1	N	8.711

## O=C(Oc1cccc2[nH]cc(C=NO)c12)c1cocn1

ion formed	atom	proton affinity (eV)
O=C(Oc1cccc2[nH]cc(C=[NH+]O)c12)c1cocn1	N	10.176
O=C(Oc1cccc2[nH]cc(C=NO)c12)c1coc[nH+]1	N	9.831
ON=Cc1c[nH]c2cccc(OC(=[OH+])c3cocn3)c12	O	9.301

## O=C(Oc1cccc2cc[nH]c12)C1(NO)Cc2ncnnc2C1

ion formed	atom	proton affinity (eV)
O=C(Oc1cccc2cc[nH]c12)C1(NO)Cc2nc[nH+]nc2C1	N	9.412
O=C(Oc1cccc2cc[nH]c12)C1(NO)Cc2ncn[nH+]c2C1	N	9.283
O=C(Oc1cccc2cc[nH]c12)C1(NO)Cc2nnc[nH+]c2C1	N	8.998
O=C(Oc1cccc2cc[nH]c12)C1([NH2+]O)Cc2ncnnc2C1	N	8.847
ONC1(C(=[OH+])Oc2cccc3cc[nH]c23)Cc2ncnnc2C1	O	8.619
O=C([OH+]c1cccc2cc[nH]c12)C1(NO)Cc2ncnnc2C1	O	7.876

## O=C(Oc1cccc2nccnc12)c1cnccn1

ion formed	atom	proton affinity (eV)
O=C(Oc1cccc2ncc[nH+]c12)c1cnccn1	N	9.657
O=C(Oc1cccc2nccnc12)c1cncc[nH+]1	N	9.487
O=C(Oc1cccc2[nH+]ccnc12)c1cnccn1	N	9.391
O=C(Oc1cccc2nccnc12)c1c[nH+]ccn1	N	9.142
O=C([OH+]c1cccc2nccnc12)c1cnccn1	O	8.407

## O=C(Oc1ccccc1)C1CC2CCCNC2C1

ion formed	atom	proton affinity (eV)
O=C(Oc1ccccc1)C1CC2CCC[NH2+]C2C1	N	10.462

## O=C(Oc1ccccc1)C1CCC2CCCCC2C1

ion formed	atom	proton affinity (eV)
[OH+]=C(Oc1ccccc1)C1CCC2CCCCC2C1	O	8.887

## O=C(Oc1ccccc1)C1CCCCO1

ion formed	atom	proton affinity (eV)
[OH+]=C(Oc1ccccc1)C1CCCCO1	O	9.139
O=C(Oc1ccccc1)C1CCCC[OH+]1	O	8.876
O=C([OH+]c1ccccc1)C1CCCCO1	O	8.406

## O=C(Oc1ccccc1F)c1ccccn1

ion formed	atom	proton affinity (eV)
O=C(Oc1ccccc1F)c1cccc[nH+]1	N	9.750
[OH+]=C(Oc1ccccc1F)c1ccccn1	O	9.154

## O=C(Oc1cccnn1)N1CCCSC1

ion formed	atom	proton affinity (eV)
O=C(Oc1cccn[nH+]1)N1CCCSC1	N	9.923
O=C(Oc1ccc[nH+]n1)N1CCCSC1	N	9.701
[OH+]=C(Oc1cccnn1)N1CCCSC1	O	9.449
O=C(Oc1cccnn1)N1CCC[SH+]C1	S	8.752

## O=C(Oc1ccn[nH]1)c1ccccc1

ion formed	atom	proton affinity (eV)
O=C(Oc1cc[nH+][nH]1)c1ccccc1	N	9.628
[OH+]=C(Oc1ccn[nH]1)c1ccccc1	O	8.526

## O=C(Oc1ccnc(B(O)O)c1)c1ccccc1

ion formed	atom	proton affinity (eV)
O=C(Oc1cc[nH+]c(B(O)O)c1)c1ccccc1	N	9.745
OB(O)c1cc(OC(=[OH+])c2ccccc2)ccn1	O	8.733
O=C(Oc1ccnc(B(O)[OH2+])c1)c1ccccc1	O	7.945